# Conformers, computed (gas phase, atoms numbered as in the SMILES, hydrogens last, from a machine-learned potential, ±0.1 kcal/mol)

## CCc1ccoc1S(=O)(=O)[C@@H]1CC[C@H]2CCC[C@@H]2C1

| conformer | shape | ΔE (kcal/mol) |
| --- | --- | --- |
| 1 | C1-C2-C3-C4 93°; O6-C7-S8-O9 -47°; C7-S8-C11-C12 -175°; S8 on C11 equatorial; C15 on C14 equatorial; C17 on C18 equatorial | 0.00 |
| 2 | C1-C2-C3-C4 87°; O6-C7-S8-O9 -34°; C7-S8-C11-C12 62°; S8 on C11 equatorial; C15 on C14 equatorial; C17 on C18 equatorial | 0.08 |
| 3 | C1-C2-C3-C4 85°; O6-C7-S8-O9 -27°; C7-S8-C11-C12 -62°; S8 on C11 equatorial; C15 on C14 equatorial; C17 on C18 equatorial | 0.55 |
| 4 | C1-C2-C3-C4 -86°; O6-C7-S8-O9 160°; C7-S8-C11-C12 -174°; S8 on C11 equatorial; C15 on C14 equatorial; C17 on C18 equatorial | 0.56 |

## CCc1ccoc1S(=O)(=O)[C@@H]1CC[C@H]2CCC[C@H]2C1

| conformer | shape | ΔE (kcal/mol) |
| --- | --- | --- |
| 1 | C1-C2-C3-C4 91°; O6-C7-S8-O9 -42°; C7-S8-C11-C12 -174°; S8 on C11 equatorial; C15 on C14 equatorial; C17 on C18 axial | 0.00 |
| 2 | C1-C2-C3-C4 93°; O6-C7-S8-O9 -48°; C7-S8-C11-C12 -177°; S8 on C11 equatorial; C15 on C14 equatorial; C17 on C18 axial | 0.01 |
| 3 | C1-C2-C3-C4 -91°; O6-C7-S8-O9 47°; C7-S8-C11-C12 -60°; S8 on C11 equatorial; C15 on C14 equatorial; C17 on C18 axial | 0.03 |
| 4 | C1-C2-C3-C4 -87°; O6-C7-S8-O9 164°; C7-S8-C11-C12 65°; S8 on C11 equatorial; C15 on C14 equatorial; C17 on C18 axial | 0.15 |
| 5 | C1-C2-C3-C4 89°; O6-C7-S8-O9 54°; C7-S8-C11-C12 -60°; S8 on C11 equatorial; C15 on C14 equatorial; C17 on C18 axial | 0.17 |

## CCc1cn(C#N)c(C(=O)CCO)n1

| conformer | shape | ΔE (kcal/mol) |
| --- | --- | --- |
| 1 | C1-C2-C3-C4 113°; N5-C8-C9-O10 1°; C8-C9-C11-C12 -178°; C9-C11-C12-O13 -64°; C11-C12-O13-H25 70°; hydrogen bond O13-H···O10 2.22 Å | 0.00 |
| 2 | C1-C2-C3-C4 -1°; N5-C8-C9-O10 -3°; C8-C9-C11-C12 176°; C9-C11-C12-O13 64°; C11-C12-O13-H25 -69°; hydrogen bond O13-H···O10 2.21 Å | 0.03 |
| 3 | C1-C2-C3-C4 115°; N5-C8-C9-O10 -4°; C8-C9-C11-C12 60°; C9-C11-C12-O13 -93°; C11-C12-O13-H25 53°; hydrogen bond O13-H···N14 1.92 Å | 0.69 |
| 4 | C1-C2-C3-C4 114°; N5-C8-C9-O10 -3°; C8-C9-C11-C12 87°; C9-C11-C12-O13 -58°; C11-C12-O13-H25 -29°; hydrogen bond O13-H···N14 2.16 Å | 1.32 |
| 5 | C1-C2-C3-C4 114°; N5-C8-C9-O10 4°; C8-C9-C11-C12 -88°; C9-C11-C12-O13 56°; C11-C12-O13-H25 33°; hydrogen bond O13-H···N14 2.21 Å | 1.40 |

## CCc1cn(C/C=N/O)nn1

| conformer | shape | ΔE (kcal/mol) |
| --- | --- | --- |
| 1 | C1-C2-C3-C4 -110°; C4-N5-C6-C7 -64°; N5-C6-C7-N8 120°; C7-N8-O9-H21 -180° | 0.00 |
| 2 | C1-C2-C3-C4 -105°; C4-N5-C6-C7 66°; N5-C6-C7-N8 -118°; C7-N8-O9-H21 180° | 0.01 |
| 3 | C1-C2-C3-C4 -117°; C4-N5-C6-C7 -66°; N5-C6-C7-N8 117°; C7-N8-O9-H21 -180° | 0.01 |
| 4 | C1-C2-C3-C4 0°; C4-N5-C6-C7 61°; N5-C6-C7-N8 -117°; C7-N8-O9-H21 179° | 0.12 |